Calculated positions (pm), a relaxed molecule. Atoms in no particular order

atom x y z
Cl1 -179.7 -272.1 -55.7
B2 -14.7 -245.8 -4.0
H3 57.5 337.4 59.4
H4 -128.4 19.1 31.7
H5 120.3 155.8 -88.2
H6 136.9 -105.6 -60.1
H7 -86.5 239.4 121.4
C8 47.2 -103.5 3.1
C9 -41.1 15.9 -33.5
C10 -0.3 246.2 56.3
H11 87.7 -91.1 104.4
H12 -78.8 2.1 -135.1
C13 32.9 145.6 -24.6
H14 47.0 -343.0 24.9

Bonds of each atom but hydrogen, with their lengths:
Cl1: B2 174.9
B2: Cl1 174.9, C8 155.3, H14 118.7
C8: B2 155.3, H6 109.7, C9 152.9, H11 109.8
C9: H4 109.0, C8 152.9, H12 109.2, C13 149.6
C10: H3 108.0, H7 108.2, C13 133.3
C13: H5 108.6, C9 149.6, C10 133.3

Double bond: C10=C13

SMILES: C=CCCBCl

Atoms in the order of the SMILES: C10, C13, C9, C8, B2, Cl1